## Calculated electron affinities of radicals (gas phase, 298.15 K, ±0.02 eV)

radical: anion, electron affinity (eV)
- N#C[CH]C1=CC(=O)OC1=O: N#C[CH-]C1=CC(=O)OC1=O, 3.489